**Reaction enthalpies from bond strengths, calculated (isolated molecules, 298.15 K, bond dissociation enthalpies in kJ/mol, machine-learned potential, ±2 kJ/mol)**

C=CC(Cc1ccccc1)N=O + C -> CCc1ccccc1 + C=CCN=O; broken C-C in C=CC(Cc1ccccc1)N=O 180.5, C-H in C 438.0; formed C-C in CCc1ccccc1 324.2, C-H in C=CCN=O 270.6; ΔH 618.5 - 594.8 = 23.7 kJ/mol

C=CCC(N=O)c1ccc(F)cc1 + [H][H] -> O=NCc1ccc(F)cc1 + C=CC; broken C-C in C=CCC(N=O)c1ccc(F)cc1 177.7, H-H in [H][H] 435.4; formed C-H in O=NCc1ccc(F)cc1 278.4, C-H in C=CC 365.6; ΔH 613.1 - 644.0 = -30.9 kJ/mol